**Bond strengths (computed, gas phase, 298.15 K, from a machine-learned potential, ±2 kJ/mol)**

**OB(O)c1csnn1**

| bond | radicals formed | bond dissociation enthalpy (kJ/mol) |
| --- | --- | --- |
| O-H | [O]B(O)c1csnn1 + hydrogen atom ([H]) | 495.4 |
| C-H | OB(O)c1[c]snn1 + hydrogen atom ([H]) | 499.5 |
| C-B | O[B]O + [c]1csnn1 | 528.9 |
| B-O | hydroxyl radical ([OH]) + O[B]c1csnn1 | 636.1 |

**CN(C)CC(=O)SCO**

| bond | radicals formed | bond dissociation enthalpy (kJ/mol) |
| --- | --- | --- |
| C-S | CN(C)CC(=O)[S] + [CH2]O | 302.8 |
| C-N | C[N]C + [CH2]C(=O)SCO | 311.0 |
| C-S | CN(C)C[C]=O + OC[S] | 318.2 |
| C-C | [CH2]N(C)C + O=[C]SCO | 320.4 |
| C-H | CN(C)[CH]C(=O)SCO + hydrogen atom ([H]) | 329.3 |
| C-N | methyl radical ([CH3]) + C[N]CC(=O)SCO | 332.4 |
| C-O | [CH2]SC(=O)CN(C)C + hydroxyl radical ([OH]) | 384.7 |
| C-H | CN(C)CC(=O)S[CH]O + hydrogen atom ([H]) | 388.0 |
| C-H | [CH2]N(C)CC(=O)SCO + hydrogen atom ([H]) | 389.3 |
| O-H | CN(C)CC(=O)SC[O] + hydrogen atom ([H]) | 452.0 |

**C=C(C)CC(N)CC#N**

| bond | radicals formed | bond dissociation enthalpy (kJ/mol) |
| --- | --- | --- |
| C-C | [CH2]C(=C)C + N#CC[CH]N | 297.1 |
| C-C | C=C(C)C[CH]N + [CH2]C#N | 322.8 |
| C-N | C=C(C)C[CH]CC#N + amino radical ([NH2]) | 369.2 |
| C-H | C=C(C)[CH]C(N)CC#N + hydrogen atom ([H]) | 369.3 |
| C-H | [CH2]C(=C)CC(N)CC#N + hydrogen atom ([H]) | 370.9 |
| C-H | C=C(C)C[C](N)CC#N + hydrogen atom ([H]) | 381.1 |
| C-H | C=C(C)CC(N)[CH]C#N + hydrogen atom ([H]) | 392.8 |
| C-C | C=[C]CC(N)CC#N + methyl radical ([CH3]) | 416.5 |
| C-C | C=[C]C + [CH2]C(N)CC#N | 417.7 |
| N-H | C=C(C)CC([NH])CC#N + hydrogen atom ([H]) | 427.8 |
| C-H | [CH]=C(C)CC(N)CC#N + hydrogen atom ([H]) | 469.5 |
| C-C | [CH2]C(N)CC(=C)C + [C]#N | 512.2 |